## Computed reaction enthalpies from bond strengths (gas phase, 298.15 K, bond dissociation enthalpies in kJ/mol, machine-learned potential, ±2 kJ/mol)

C#CCCC(Cl)C1CO1 + Cl -> ClCC(Cl)C1CO1 + C#CC
Broken: C-C in C#CCCC(Cl)C1CO1 333.4, Cl-H in Cl 431.1
Formed: C-Cl in ClCC(Cl)C1CO1 348.2, C-H in C#CC 382.9
ΔH = 764.5 - 731.1 = 33.4 kJ/mol

CC1CCN(O)C(=O)C1 + N -> CN + O=C1CCCCN1O
Broken: C-C in CC1CCN(O)C(=O)C1 374.9, N-H in N 448.6
Formed: C-N in CN 352.4, C-H in O=C1CCCCN1O 415.5
ΔH = 823.5 - 767.9 = 55.6 kJ/mol